**Conformers of O=S(=O)(Nc1ccncn1)c1ccc(/N=C\c2ccccc2)[nH]1 (computed, gas phase, atoms numbered as in the SMILES, hydrogens last, from a machine-learned potential, ±0.4 kJ/mol)**

{"conformer": "1", "shape": "O1-S2-N4-C5 -162°; S2-N4-C5-C6 -38°; O1-S2-C11-C12 -152°; C13-C14-N15-C16 -55°; N15-C16-C17-C18 -33°", "energy_above_the_lowest_kj_per_mol": 0.0}
{"conformer": "2", "shape": "O1-S2-N4-C5 -177°; S2-N4-C5-C6 -7°; O1-S2-C11-C12 -133°; C13-C14-N15-C16 -124°; N15-C16-C17-C18 -154°", "energy_above_the_lowest_kj_per_mol": 2.4}
{"conformer": "3", "shape": "O1-S2-N4-C5 170°; S2-N4-C5-C6 34°; O1-S2-C11-C12 159°; C13-C14-N15-C16 36°; N15-C16-C17-C18 -139°", "energy_above_the_lowest_kj_per_mol": 3.8}
{"conformer": "4", "shape": "O1-S2-N4-C5 -174°; S2-N4-C5-C6 -29°; O1-S2-C11-C12 -163°; C13-C14-N15-C16 126°; N15-C16-C17-C18 -25°", "energy_above_the_lowest_kj_per_mol": 6.3}
{"conformer": "5", "shape": "O1-S2-N4-C5 38°; S2-N4-C5-C6 -158°; O1-S2-C11-C12 133°; C13-C14-N15-C16 -40°; N15-C16-C17-C18 -40°; hydrogen bond N23-H···N10 2.18 Å", "energy_above_the_lowest_kj_per_mol": 9.0}